Computed positions (Å), relaxed molecules. Atoms in the order of the SMILES, hydrogens last

C#C[C@@H](CC(=O)O)OC(C)=O

atom x y z
C1 -3.12 -0.19 1.09
C2 -1.96 -0.33 0.79
C3 -0.56 -0.52 0.40
C4 -0.44 -1.47 -0.78
C5 0.99 -1.80 -1.07
O6 1.91 -1.64 -0.32
O7 1.14 -2.33 -2.30
O8 0.02 0.72 -0.03
C9 0.52 1.49 0.97
C10 1.14 2.73 0.40
O11 0.45 1.20 2.13
H12 -4.13 -0.06 1.36
H13 0.01 -0.90 1.24
H14 -0.91 -1.03 -1.67
H15 -0.97 -2.40 -0.57
H16 2.07 -2.55 -2.40
H17 1.91 2.46 -0.32
H18 0.38 3.31 -0.12
H19 1.56 3.32 1.21

Double bonds: C5=O6, C9=O11
Triple bond: C1#C2

Angles: C1–C2–C3 179°, C2–C3–C4 111°, C2–C3–O8 111°, C4–C3–O8 106°, C3–C4–C5 111°, C4–C5–O6 126°, C4–C5–O7 112°, O6–C5–O7 123°, C3–O8–C9 115°, O8–C9–C10 110°, O8–C9–O11 124°, C10–C9–O11 126°

C3 [C@@H]: H13, C4, O8 clockwise seen from C2

CC(=O)/C=C/C=C\C=C\C=O

atom x y z
C1 -3.71 -2.23 -0.95
C2 -2.27 -1.78 -0.90
O3 -1.39 -2.36 -1.50
C4 -1.99 -0.57 -0.09
C5 -0.74 -0.09 0.03
C6 -0.41 1.07 0.82
C7 0.83 1.59 0.99
C8 2.04 1.07 0.41
C9 3.25 1.62 0.62
C10 4.45 1.04 0.01
O11 5.57 1.48 0.17
H12 -3.79 -3.12 -1.57
H13 -4.34 -1.44 -1.34
H14 -4.05 -2.45 0.06
H15 -2.82 -0.08 0.41
H16 0.04 -0.63 -0.49
H17 -1.24 1.57 1.32
H18 0.93 2.47 1.61
H19 1.98 0.20 -0.23
H20 3.39 2.49 1.25
H21 4.27 0.16 -0.63

Double bonds: C2=O3, C4=C5, C6=C7, C8=C9, C10=O11

Angles: C1–C2–O3 122°, C1–C2–C4 116°, O3–C2–C4 122°, C2–C4–C5 121°, C4–C5–C6 123°, C5–C6–C7 126°, C6–C7–C8 125°, C7–C8–C9 123°, C8–C9–C10 121°, C9–C10–O11 124°

C4=C5 E: C2 and C6 on opposite sides
C6=C7 Z: C5 and C8 on the same side
C8=C9 E: C7 and C10 on opposite sides

O[C@H](Cc1cccs1)[C@@H](O)Oc1ccccc1

atom x y z
O1 2.98 -1.48 -0.76
C2 1.57 -1.64 -0.71
C3 0.92 -1.18 -2.01
C4 -0.58 -1.32 -1.99
C5 -1.32 -2.45 -2.17
C6 -2.72 -2.22 -2.02
C7 -3.01 -0.92 -1.73
S8 -1.59 0.03 -1.64
C9 1.04 -0.92 0.52
O10 1.69 -1.36 1.66
O11 1.25 0.46 0.27
C12 0.60 1.36 1.07
C13 -0.05 1.03 2.25
C14 -0.70 2.03 2.97
C15 -0.69 3.35 2.53
C16 -0.02 3.67 1.35
C17 0.62 2.68 0.62
H18 3.15 -0.54 -0.88
H19 1.40 -2.71 -0.57
H20 1.20 -0.14 -2.20
H21 1.33 -1.78 -2.82
H22 -0.89 -3.41 -2.40
H23 -3.47 -2.99 -2.13
H24 -3.97 -0.47 -1.58
H25 -0.03 -1.10 0.67
H26 2.62 -1.46 1.42
H27 -0.04 0.02 2.62
H28 -1.21 1.77 3.88
H29 -1.19 4.11 3.10
H30 0.00 4.69 1.00
H31 1.14 2.91 -0.30

Aromatic bonds: C4:C5, C4:S8, C5:C6, C6:C7, C7:S8, C12:C13, C12:C17, C13:C14, C14:C15, C15:C16, C16:C17

Angles: O1–C2–C3 111°, O1–C2–C9 109°, C3–C2–C9 113°, C2–C3–C4 113°, C3–C4–C5 128°, C3–C4–S8 121°, C5–C4–S8 111°, C4–C5–C6 113°, C5–C6–C7 113°, C6–C7–S8 111°, C4–S8–C7 92°, C2–C9–O10 111°, C2–C9–O11 105°, O10–C9–O11 113°, C9–O11–C12 118°, O11–C12–C13 124°, O11–C12–C17 115°, C13–C12–C17 120°, C12–C13–C14 119°, C13–C14–C15 121°, C14–C15–C16 119°, C15–C16–C17 120°, C12–C17–C16 120°

C2 [C@H]: H19, C3, C9 anticlockwise seen from O1
C9 [C@@H]: H25, O10, O11 clockwise seen from C2